Geometry (computed, gas phase, Å, at the energy minimum):

OB(O)CN1[C@H]2OCN[C@@]2(B(O)O)C[C@@H]2CCC[C@]21[C@@H](O)Br, C11H21B2BrN2O6:

Rotational constants (GHz): 0.263, 0.220, 0.180

43
C11H21B2BrN2O6
H -2.9967 -1.0210 1.6143
H -2.5901 1.3396 -0.2452
O -0.9882 -0.7384 2.9069
Br 1.7461 -1.0995 2.9122
C 0.0669 -0.4210 2.0705
H -2.2215 -3.5736 0.3670
H 0.9064 -1.6148 -2.3841
O 1.4589 1.3061 -1.6580
N 0.8180 -0.4831 -0.3038
N -0.7505 1.9178 -1.8762
C 0.8844 0.9700 -0.4115
C 2.1757 -1.0509 -0.3244
H 4.5556 -0.9347 -1.4739
H 2.1479 -2.0307 0.1577
C 0.3577 1.2998 -2.5678
C -1.8349 -2.7550 0.9713
O 0.0637 3.0732 1.6363
H -0.1179 -2.8416 -0.3702
O -0.5000 4.2667 -0.3839
H -0.3828 5.0851 0.0996
C -1.6812 0.9865 0.2419
H 0.2622 0.6482 2.0504
H 0.1855 3.9208 2.0658
H 1.5701 1.3763 0.3426
B 2.6765 -1.2815 -1.8126
H -1.7606 1.2428 1.3010
O 1.7876 -1.6685 -2.7662
C -2.5887 -1.4313 0.6938
O 3.9864 -1.2299 -2.1834
H 2.8724 -0.4471 0.2722
H 0.6487 1.8494 -3.4582
C -0.4940 1.7273 -0.4246
H -3.4129 -1.5661 -0.0055
H 0.3261 -3.0131 1.3249
B -0.2925 3.1162 0.3160
H -1.9463 -3.0394 2.0145
H -0.8207 -0.3450 3.7675
H 0.1151 0.2717 -2.8326
C -0.1675 -0.9794 0.6545
C -1.5294 -0.5082 0.0991
C -0.3472 -2.4993 0.6408
H -1.4527 -0.7345 -0.9689
H -0.7356 2.9101 -2.0697

CP(C)CC(=O)/C=C(/O)c1ccc(N)cc1, C12H16NO2P:

Rotational constants (GHz): 0.901, 0.232, 0.213

32
C12H16NO2P
H -3.4524 -1.6650 2.2615
H 2.2756 1.8786 -2.4966
P 3.2364 2.3975 -0.3411
H 3.2887 0.5598 -1.8816
C -2.3475 -2.9452 0.9355
H -3.0764 1.0433 -1.0864
O -2.2614 1.5245 -1.2575
H 2.5186 0.7020 1.3041
H 4.2163 0.5201 0.8415
C 3.4343 1.2432 1.0689
C -1.5079 -2.9800 -0.1832
H 1.3760 3.9581 -0.5578
C -1.1155 -1.8110 -0.8078
H -3.0597 -4.0328 2.4950
C -1.5650 -0.5718 -0.3484
C -0.0041 1.1094 -1.4500
H 3.7505 1.8239 1.9357
H 2.0779 3.9755 1.0565
C -1.2153 0.6822 -1.0326
H -2.1542 -4.9100 1.4040
N -2.7691 -4.1255 1.5367
H 0.0067 2.0482 -1.9876
C 1.7602 3.3251 0.2417
H -1.1596 -3.9334 -0.5583
C -2.4213 -0.5405 0.7556
C 2.4988 1.2648 -1.6233
C -2.8028 -1.7090 1.3973
O 1.4405 -0.5568 -0.5433
C 1.2934 0.4897 -1.1590
H 0.9592 2.6776 0.5984
H -0.4531 -1.8527 -1.6585
H -2.7679 0.4102 1.1407

CCc1[nH]cnc1NOC, C6H11N3O:

Rotational constants (GHz): 1.826, 1.164, 0.776

21
C6H11N3O
C -2.1174 0.2960 0.4283
N 2.1777 -0.9773 1.0462
H -3.0596 0.4654 -0.0915
C -1.3141 -0.8174 -0.2447
H -2.3426 0.0431 1.4642
H 1.2579 2.3592 -2.4964
H -1.5434 1.2209 0.4278
O 1.0662 1.6888 -0.5406
N 0.2016 -1.8551 1.5010
H -1.1231 -0.5555 -1.2861
H 1.9362 -2.3520 2.6526
H 0.1447 3.2362 -1.4199
H 2.5804 0.4854 -0.8586
C 1.5186 -1.7907 1.8357
C 1.2404 -0.5158 0.1550
C 0.5087 2.2532 -1.7103
H -0.3168 1.6457 -2.0854
N 1.5713 0.3745 -0.8829
H -1.8910 -1.7449 -0.2538
H -0.4993 -2.4094 1.9576
C 0.0034 -1.0502 0.4016

C=CCOC(=S)CCC, C7H12OS:

Rotational constants (GHz): 1.743, 0.728, 0.550

21
C7H12OS
H 0.9110 -3.7362 1.5543
C 0.9464 -3.3177 0.5500
H -1.7976 3.3841 1.5973
H 0.0774 -3.6834 0.0028
C 1.0133 -1.2020 -0.8201
H -0.1101 2.6216 -1.3294
C -1.9368 2.3416 -0.2255
C -2.4405 2.9935 0.8196
S 2.2991 1.2551 -0.9178
H 0.1493 -1.5469 -1.3917
C 0.9611 -1.7973 0.5890
O -0.2571 0.7218 -0.5544
H 0.0721 -1.4260 1.1001
H -3.5025 3.1607 0.9204
H 0.1063 2.5128 0.4184
H 1.9221 -1.5198 -1.3253
C 0.9861 0.2967 -0.7751
H -2.5896 1.9512 -0.9964
C -0.4758 2.1376 -0.4227
H 1.8276 -1.4437 1.1501
H 1.8383 -3.7035 0.0565